**Conformers (calculated, isolated molecules, atoms numbered as in the SMILES, hydrogens last, machine-learned potential, ±0.4 kJ/mol)**

CCO/N=C/[C@H]1CC[C@H]1OC(F)(F)F:

{"conformer": "1", "shape": "C1-C2-O3-N4 -72°; C2-O3-N4-C5 176°; N4-C5-C6-C7 5°; C8-C9-O10-C11 -168°; C9-O10-C11-F12 -55°", "relative_energy_kj_per_mol": 0.0}
{"conformer": "2", "shape": "C1-C2-O3-N4 -73°; C2-O3-N4-C5 177°; N4-C5-C6-C7 7°; C8-C9-O10-C11 -169°; C9-O10-C11-F12 -56°", "relative_energy_kj_per_mol": 0.0}
{"conformer": "3", "shape": "C1-C2-O3-N4 -72°; C2-O3-N4-C5 178°; N4-C5-C6-C7 12°; C8-C9-O10-C11 -84°; C9-O10-C11-F12 -63°", "relative_energy_kj_per_mol": 2.2}
{"conformer": "4", "shape": "C1-C2-O3-N4 -178°; C2-O3-N4-C5 -180°; N4-C5-C6-C7 9°; C8-C9-O10-C11 -84°; C9-O10-C11-F12 178°", "relative_energy_kj_per_mol": 2.4}
{"conformer": "5", "shape": "C1-C2-O3-N4 -179°; C2-O3-N4-C5 180°; N4-C5-C6-C7 126°; C8-C9-O10-C11 -94°; C9-O10-C11-F12 178°", "relative_energy_kj_per_mol": 6.5}

CCO/N=C\[C@H]1CC[C@H]1OC(F)(F)F:

{"conformer": "1", "shape": "C1-C2-O3-N4 -74°; C2-O3-N4-C5 175°; N4-C5-C6-C7 77°; C8-C9-O10-C11 -168°; C9-O10-C11-F12 -56°", "relative_energy_kj_per_mol": 0.0}
{"conformer": "2", "shape": "C1-C2-O3-N4 180°; C2-O3-N4-C5 178°; N4-C5-C6-C7 78°; C8-C9-O10-C11 -170°; C9-O10-C11-F12 63°", "relative_energy_kj_per_mol": 0.1}
{"conformer": "3", "shape": "C1-C2-O3-N4 -74°; C2-O3-N4-C5 177°; N4-C5-C6-C7 77°; C8-C9-O10-C11 -82°; C9-O10-C11-F12 59°", "relative_energy_kj_per_mol": 1.1}
{"conformer": "4", "shape": "C1-C2-O3-N4 -178°; C2-O3-N4-C5 175°; N4-C5-C6-C7 -166°; C8-C9-O10-C11 -101°; C9-O10-C11-F12 175°", "relative_energy_kj_per_mol": 2.3}

CCO/N=C\[C@H]1CC[C@@H]1OC(F)(F)F:

{"conformer": "1", "shape": "C1-C2-O3-N4 -74°; C2-O3-N4-C5 176°; N4-C5-C6-C7 68°; C8-C9-O10-C11 169°; C9-O10-C11-F12 177°", "relative_energy_kj_per_mol": 0.0}
{"conformer": "2", "shape": "C1-C2-O3-N4 178°; C2-O3-N4-C5 179°; N4-C5-C6-C7 66°; C8-C9-O10-C11 171°; C9-O10-C11-F12 57°", "relative_energy_kj_per_mol": 0.1}
{"conformer": "3", "shape": "C1-C2-O3-N4 179°; C2-O3-N4-C5 179°; N4-C5-C6-C7 65°; C8-C9-O10-C11 84°; C9-O10-C11-F12 -178°", "relative_energy_kj_per_mol": 0.4}
{"conformer": "4", "shape": "C1-C2-O3-N4 74°; C2-O3-N4-C5 -172°; N4-C5-C6-C7 -57°; C8-C9-O10-C11 173°; C9-O10-C11-F12 -180°", "relative_energy_kj_per_mol": 0.9}

CCO/N=C/[C@H]1CCC[C@](C)(NNC(C)(C)C)[C@@H]1C:

{"conformer": "1", "shape": "C1-C2-O3-N4 -73°; C2-O3-N4-C5 176°; N4-C5-C6-C7 117°; C9-C10-N12-N13 65°; C10-N12-N13-C14 -161°; C5 on C6 equatorial; C11 on C10 equatorial; N12 on C10 axial; C19 on C18 equatorial", "relative_energy_kj_per_mol": 0.0}
{"conformer": "2", "shape": "C1-C2-O3-N4 -178°; C2-O3-N4-C5 180°; N4-C5-C6-C7 115°; C9-C10-N12-N13 169°; C10-N12-N13-C14 -147°; C5 on C6 equatorial; C11 on C10 equatorial; N12 on C10 axial; C19 on C18 equatorial", "relative_energy_kj_per_mol": 9.3}
{"conformer": "3", "shape": "C1-C2-O3-N4 -72°; C2-O3-N4-C5 179°; N4-C5-C6-C7 115°; C9-C10-N12-N13 52°; C10-N12-N13-C14 135°; C5 on C6 equatorial; C11 on C10 equatorial; N12 on C10 axial; C19 on C18 equatorial", "relative_energy_kj_per_mol": 13.5}
{"conformer": "4", "shape": "C1-C2-O3-N4 -72°; C2-O3-N4-C5 179°; N4-C5-C6-C7 114°; C9-C10-N12-N13 57°; C10-N12-N13-C14 -170°; C5 on C6 equatorial; C11 on C10 equatorial; N12 on C10 axial; C19 on C18 equatorial", "relative_energy_kj_per_mol": 16.5}
{"conformer": "5", "shape": "C1-C2-O3-N4 -179°; C2-O3-N4-C5 -180°; N4-C5-C6-C7 112°; C9-C10-N12-N13 56°; C10-N12-N13-C14 -169°; C5 on C6 equatorial; C11 on C10 equatorial; N12 on C10 axial; C19 on C18 equatorial", "relative_energy_kj_per_mol": 16.6}

CCO/N=C/N1CC[C@H]2CCCC[C@@]21C(F)(F)F:

{"conformer": "1", "shape": "C1-C2-O3-N4 179°; C2-O3-N4-C5 174°; N4-C5-N6-C7 6°; C13-C14-C15-F16 -57°; C8 on C9 equatorial; C15 on C14 axial; N6 on C14 equatorial", "relative_energy_kj_per_mol": 0.0}
{"conformer": "2", "shape": "C1-C2-O3-N4 -73°; C2-O3-N4-C5 171°; N4-C5-N6-C7 6°; C13-C14-C15-F16 62°; C8 on C9 equatorial; C15 on C14 axial; N6 on C14 equatorial", "relative_energy_kj_per_mol": 0.2}
{"conformer": "3", "shape": "C1-C2-O3-N4 -72°; C2-O3-N4-C5 167°; N4-C5-N6-C7 6°; C13-C14-C15-F16 -56°; C8 on C9 equatorial; C15 on C14 axial; N6 on C14 equatorial", "relative_energy_kj_per_mol": 0.2}
{"conformer": "4", "shape": "C1-C2-O3-N4 -72°; C2-O3-N4-C5 175°; N4-C5-N6-C7 7°; C13-C14-C15-F16 -57°; C8 on C9 equatorial; C15 on C14 axial; N6 on C14 equatorial", "relative_energy_kj_per_mol": 0.3}

CCO/N=C\N1CC[C@H]2CCCC[C@]21C(F)(F)F:

{"conformer": "1", "shape": "C1-C2-O3-N4 179°; C2-O3-N4-C5 172°; N4-C5-N6-C7 33°; C13-C14-C15-F16 177°; C8 on C9 axial; C15 on C14 axial; N6 on C14 equatorial", "relative_energy_kj_per_mol": 0.0}
{"conformer": "2", "shape": "C1-C2-O3-N4 74°; C2-O3-N4-C5 -179°; N4-C5-N6-C7 33°; C13-C14-C15-F16 57°; C8 on C9 axial; C15 on C14 axial; N6 on C14 equatorial", "relative_energy_kj_per_mol": 0.4}
{"conformer": "3", "shape": "C1-C2-O3-N4 178°; C2-O3-N4-C5 174°; N4-C5-N6-C7 -5°; C13-C14-C15-F16 53°", "relative_energy_kj_per_mol": 4.0}
{"conformer": "4", "shape": "C1-C2-O3-N4 -75°; C2-O3-N4-C5 174°; N4-C5-N6-C7 -14°; C13-C14-C15-F16 172°", "relative_energy_kj_per_mol": 4.3}
{"conformer": "5", "shape": "C1-C2-O3-N4 179°; C2-O3-N4-C5 179°; N4-C5-N6-C7 7°; C13-C14-C15-F16 -177°", "relative_energy_kj_per_mol": 6.7}